Vibrations of CCC(OC)(OC)c1ccncc1, C10H15NO2 (computed, isolated molecules, harmonic):

Vibrational wavenumbers, cm⁻¹: 48, 79, 103, 126, 141, 151, 173, 194, 211, 245, 292, 319, 346, 367, 387, 421, 472, 516, 629, 638, 676, 725, 763, 791, 839, 898, 940, 974, 985, 999, 1007, 1009, 1090, 1098, 1100, 1108, 1126, 1146, 1181, 1189, 1190, 1224, 1232, 1241, 1257, 1281, 1342, 1355, 1367, 1421, 1439, 1470, 1477, 1492, 1499, 1504, 1509, 1515, 1520, 1529, 1531, 1610, 1647, 3030, 3031, 3046, 3064, 3099, 3099, 3103, 3124, 3126, 3145, 3149, 3171, 3173, 3198, 3228
Zero-point energy: 628 kJ/mol
Entropy at 298.15 K (vibrations below 60 cm^-1 counted as 60): 473.2 J/(mol K)
Rotational constants (GHz): 1.273, 0.609, 0.554